## Bond lengths and angles of CO[C@@H]1CC[C@H](N)C1=O, computed (isolated molecules, atoms numbered as in the SMILES, hydrogens last)

| bond | length (Å) |
| --- | --- |
| C1-O2 | 1.418 |
| O2-C3 | 1.419 |
| C3-C4 | 1.519 |
| C4-C5 | 1.534 |
| C5-C6 | 1.525 |
| C6-N7 | 1.448 |
| C6-C8 | 1.531 |
| C8=O9 | 1.208 |
| C8-C3 | 1.534 |
| C1-H10 | 1.090 |
| C1-H11 | 1.093 |
| C1-H12 | 1.086 |
| C3-H13 | 1.093 |
| C4-H14 | 1.087 |
| C4-H15 | 1.092 |
| C5-H16 | 1.087 |
| C5-H17 | 1.091 |
| C6-H18 | 1.096 |
| N7-H19 | 1.013 |
| N7-H20 | 1.013 |

| angle | value (degrees) |
| --- | --- |
| C1-O2-C3 | 113.2 |
| O2-C3-C4 | 107.4 |
| O2-C3-C8 | 107.3 |
| C4-C3-C8 | 103.2 |
| C3-C4-C5 | 104.2 |
| C4-C5-C6 | 103.6 |
| C5-C6-N7 | 114.6 |
| C5-C6-C8 | 103.6 |
| N7-C6-C8 | 115.9 |
| C6-C8-O9 | 125.0 |
| C6-C8-C3 | 109.0 |
| O9-C8-C3 | 125.9 |